Electron affinities of radicals (calculated, gas phase, 298.15 K, ±2 kJ/mol)

radical                          anion                             electron affinity (kJ/mol)
COC[N]CCc1ccccc1                 COC[N-]CCc1ccccc1                 144.0
CN(Cc1ccco1)C(=O)[CH]C1CO1       CN(Cc1ccco1)C(=O)[CH-]C1CO1       193.3
C#Cc1cc2cccc(C([CH2])=O)c2[nH]1  C#Cc1cc2cccc(C([CH2-])=O)c2[nH]1  231.2
O=C[CH]C(O)C(O)c1ccncc1          O=C[CH-]C(O)C(O)c1ccncc1          277.3
C#CC1=Cc2cccc(C(C)=O)c2[N]1      C#Cc1cc2cccc(C(C)=O)c2[n-]1       300.8
[O]C(CC=O)C(O)c1ccncc1           O=CCC([O-])C(O)c1ccncc1           307.5
[C]#Cc1cc2cccc(C(C)=O)c2[nH]1    [C-]#Cc1cc2cccc(C(C)=O)c2[nH]1    313.1
[O]C(c1ccncc1)C(O)CC=O           O=CCC(O)C([O-])c1ccncc1           321.6